Bond strengths, calculated (gas phase, 298.15 K, some bonds left out, ±0.6 kcal/mol):

**CN(C)C(=O)C(=O)CCl**

| bond | radicals formed | bond dissociation enthalpy (kcal/mol) |
| --- | --- | --- |
| C-Cl | [CH2]C(=O)C(=O)N(C)C + chlorine atom ([Cl]) | 75.1 |
| C-C | CN(C)[C]=O + O=[C]CCl | 75.2 |
| C-C | CN(C)C(=O)[C]=O + [CH2]Cl | 79.6 |
| C-H | CN(C)C(=O)C(=O)[CH]Cl + hydrogen atom ([H]) | 89.2 |
| C-N | C[N]C + O=[C]C(=O)CCl | 90.4 |
| C-N | methyl radical ([CH3]) + C[N]C(=O)C(=O)CCl | 92.8 |
| C-H | [CH2]N(C)C(=O)C(=O)CCl + hydrogen atom ([H]) | 93.2 |

**COCOCc1ccc([N+](=O)[O-])cc1**

| bond | radicals formed | bond dissociation enthalpy (kcal/mol) |
| --- | --- | --- |
| C-O | COC[O] + [CH2]c1ccc([N+](=O)[O-])cc1 | 71.7 |
| C-N | COCOCc1cc[c]cc1 + O=[N+][O-] | 73.8 |
| C-H | COCO[CH]c1ccc([N+](=O)[O-])cc1 + hydrogen atom ([H]) | 81.6 |
| C-O | methyl radical ([CH3]) + [O]COCc1ccc([N+](=O)[O-])cc1 | 83.5 |
| C-O | [CH2]OC + [O]Cc1ccc([N+](=O)[O-])cc1 | 89.2 |
| C-O | methoxy radical (C[O]) + [CH2]OCc1ccc([N+](=O)[O-])cc1 | 89.5 |
| C-H | CO[CH]OCc1ccc([N+](=O)[O-])cc1 + hydrogen atom ([H]) | 97.2 |
| C-H | [CH2]OCOCc1ccc([N+](=O)[O-])cc1 + hydrogen atom ([H]) | 97.4 |
| C-C | [CH2]OCOC + O=[N+]([O-])c1cc[c]cc1 | 100.6 |
| C-H | COCOCc1[c]cc([N+](=O)[O-])cc1 + hydrogen atom ([H]) | 113.6 |
| C-H | COCOCc1c[c]c([N+](=O)[O-])cc1 + hydrogen atom ([H]) | 115.3 |

**O=C(C[N+](=O)[O-])N=Cc1ccc([N+](=O)[O-])cc1**

| bond | radicals formed | bond dissociation enthalpy (kcal/mol) |
| --- | --- | --- |
| C-N | [CH2]C(=O)N=Cc1ccc([N+](=O)[O-])cc1 + O=[N+][O-] | 51.1 |
| C-C | O=[C]N=Cc1ccc([N+](=O)[O-])cc1 + [CH2][N+](=O)[O-] | 60.5 |
| C-N | O=[C]C[N+](=O)[O-] + [N]=Cc1ccc([N+](=O)[O-])cc1 | 79.9 |
| C-H | O=C([CH][N+](=O)[O-])N=Cc1ccc([N+](=O)[O-])cc1 + hydrogen atom ([H]) | 97.3 |
| C-H | O=C(C[N+](=O)[O-])N=[C]c1ccc([N+](=O)[O-])cc1 + hydrogen atom ([H]) | 101.0 |
| C-C | [CH]=NC(=O)C[N+](=O)[O-] + O=[N+]([O-])c1cc[c]cc1 | 109.4 |
| C-H | O=C(C[N+](=O)[O-])N=Cc1[c]cc([N+](=O)[O-])cc1 + hydrogen atom ([H]) | 115.4 |
| C-H | O=C(C[N+](=O)[O-])N=Cc1c[c]c([N+](=O)[O-])cc1 + hydrogen atom ([H]) | 115.9 |